Computed electron affinities of radicals (gas phase, 298.15 K, machine-learned potential, ±0.6 kcal/mol)

| radical | anion | electron affinity (kcal/mol) |
| --- | --- | --- |
| [C]#CC1CC(Br)(C=C)N(C(=O)O)S1 | [C-]#CC1CC(Br)(C=C)N(C(=O)O)S1 | 85.1 |